Computed electron affinities of radicals (gas phase, 298.15 K, ±2 kJ/mol)

radical,anion,electron affinity (kJ/mol)
CP(C)c1cc([S])no1,CP(C)c1cc([S-])no1,273.1
CP(C)c1cc(C([NH])=O)no1,CP(C)c1cc(C([NH-])=O)no1,319.7